## Reaction thermochemistry (calculated, isolated molecules, 298.15 K, machine-learned potential, ±1 kcal/mol)

reaction: type; ΔH (kcal/mol); Gibbs energy of reaction (kcal/mol)
C=CCOCC=Cc1ccc(C(F)(F)F)cc1 + nitric acid, O[N+](=O)[O-] → C=CCOCC=Cc1ccc(C(F)(F)F)c([N+](=O)[O-])c1 + water, O: nitration of the aromatic ring with nitric acid; -22.4; -20.5